Vibrations (calculated, isolated molecules, harmonic)

CS[C@@]12CCc3c[nH]cc3C[C@H]1C[C@@H](CCCc1nc[nH]n1)C2, C18H26N4S

Frequencies (harmonic, cm-1): 14, 30, 31, 44, 56, 69, 78, 124, 139, 157, 182, 190, 201, 221, 232, 254, 266, 294, 302, 337, 354, 378, 390, 399, 430, 441, 476, 489, 504, 534, 555, 615, 620, 641, 668, 676, 680, 689, 720, 737, 747, 759, 786, 791, 810, 854, 870, 880, 892, 896, 913, 950, 953, 971, 976, 987, 996, 1001, 1016, 1045, 1051, 1060, 1073, 1077, 1084, 1097, 1111, 1119, 1125, 1130, 1139, 1165, 1178, 1184, 1195, 1222, 1234, 1250, 1252, 1260, 1276, 1289, 1295, 1298, 1313, 1323, 1328, 1345, 1347, 1354, 1358, 1365, 1369, 1374, 1386, 1391, 1401, 1409, 1422, 1472, 1479, 1479, 1481, 1484, 1484, 1485, 1487, 1492, 1496, 1497, 1503, 1508, 1566, 1568, 1625, 2992, 3013, 3015, 3020, 3025, 3026, 3032, 3033, 3035, 3040, 3051, 3057, 3060, 3065, 3071, 3082, 3083, 3088, 3106, 3125, 3138, 3255, 3258, 3266, 3681, 3701
Zero-point energy: 1115 kJ/mol
Entropy at 298.15 K (vibrations below 60 cm^-1 counted as 60): 636.0 J/(mol K)
Rotational constants (GHz): 0.651, 0.096, 0.091

CS[C@@]12CCc3c[nH]cc3C[C@H]1C[C@H](CCCc1nc[nH]n1)C2, C18H26N4S

Frequencies (harmonic, cm-1): 11, 23, 32, 41, 58, 71, 88, 124, 141, 156, 177, 191, 202, 221, 236, 249, 266, 294, 303, 323, 352, 361, 386, 411, 431, 450, 473, 488, 516, 535, 558, 616, 631, 644, 653, 670, 680, 684, 717, 731, 745, 758, 788, 800, 805, 854, 870, 883, 893, 900, 914, 938, 957, 972, 982, 989, 996, 998, 1019, 1027, 1052, 1065, 1080, 1083, 1093, 1096, 1107, 1114, 1124, 1137, 1157, 1171, 1177, 1185, 1187, 1218, 1222, 1247, 1254, 1263, 1288, 1289, 1292, 1300, 1313, 1324, 1332, 1346, 1351, 1353, 1356, 1363, 1369, 1371, 1382, 1392, 1400, 1412, 1421, 1470, 1479, 1480, 1482, 1483, 1485, 1485, 1486, 1492, 1495, 1497, 1501, 1506, 1566, 1568, 1624, 2994, 3001, 3005, 3016, 3024, 3025, 3035, 3038, 3042, 3042, 3050, 3054, 3059, 3064, 3071, 3085, 3086, 3090, 3105, 3127, 3139, 3254, 3256, 3266, 3680, 3700
Zero-point energy: 1115 kJ/mol
Entropy at 298.15 K (vibrations below 60 cm^-1 counted as 60): 636.1 J/(mol K)
Rotational constants (GHz): 0.359, 0.126, 0.103

COc1ccc(CC(=O)OC(=O)CCN)cc1, C12H15NO4

Frequencies (harmonic, cm-1): 38, 39, 44, 58, 67, 85, 96, 105, 147, 195, 200, 233, 249, 265, 316, 342, 358, 379, 419, 422, 456, 513, 530, 562, 644, 648, 664, 715, 730, 783, 790, 815, 829, 845, 862, 867, 931, 954, 980, 981, 997, 1032, 1075, 1081, 1104, 1127, 1132, 1150, 1183, 1199, 1213, 1228, 1233, 1251, 1286, 1291, 1326, 1332, 1339, 1358, 1364, 1435, 1453, 1466, 1480, 1481, 1507, 1517, 1524, 1556, 1629, 1663, 1666, 1813, 1843, 3007, 3022, 3071, 3078, 3091, 3100, 3132, 3133, 3161, 3168, 3186, 3206, 3221, 3504, 3591
Zero-point energy: 683 kJ/mol
Entropy at 298.15 K (vibrations below 60 cm^-1 counted as 60): 559.4 J/(mol K)
Rotational constants (GHz): 0.656, 0.340, 0.273

COC(=O)C1COOC1, C5H8O4

Frequencies (harmonic, cm-1): 39, 78, 132, 153, 192, 298, 329, 370, 427, 568, 697, 725, 775, 830, 861, 954, 966, 1001, 1040, 1069, 1104, 1116, 1186, 1218, 1241, 1246, 1253, 1281, 1342, 1378, 1400, 1480, 1497, 1500, 1507, 1509, 1802, 3054, 3062, 3069, 3093, 3144, 3149, 3153, 3184
Zero-point energy: 356 kJ/mol
Entropy at 298.15 K (vibrations below 60 cm^-1 counted as 60): 388.5 J/(mol K)
Rotational constants (GHz): 3.825, 1.039, 0.892

CC/N=C/O, C3H7NO

Frequencies (harmonic, cm-1): 96, 217, 225, 346, 446, 583, 608, 813, 921, 989, 1062, 1125, 1170, 1195, 1306, 1345, 1379, 1406, 1418, 1497, 1502, 1520, 1744, 2989, 3045, 3071, 3113, 3124, 3132, 3772
Zero-point energy: 270 kJ/mol
Entropy at 298.15 K (vibrations below 60 cm^-1 counted as 60): 315.6 J/(mol K)
Rotational constants (GHz): 19.928, 2.374, 2.304